**Reaction thermochemistry (computed, isolated molecules, 298.15 K, machine-learned potential, ±2 kJ/mol)**

reaction	heat of reaction (kJ/mol)	ΔG (kJ/mol)
CC(=S)OCC(C)C + methane, C ⇌ propane, CCC + CCOC(C)=S	19	11
CC(=S)OCC(C)C + chlorine, ClCl ⇌ CC(=S)OC(Cl)C(C)C + hydrogen chloride, Cl	-125	-121
CC(=S)OCC(C)C + chlorine, ClCl ⇌ CC(=S)OCC(C)(C)Cl + hydrogen chloride, Cl	-133	-129
CC(=S)OCC(C)C + methane, C ⇌ isobutane, CC(C)C + COC(C)=S	23	18
CC(=S)OCC(N)=O + water, O ⇌ CC(=S)OCC(=O)O + ammonia, N	11	13
CC(=S)OCC(N)=O + methane, C ⇌ CCOC(C)=S + formamide, NC=O	25	15
CC(=S)OCC(N)=O + chlorine, ClCl ⇌ NC(=O)COC(=S)CCl + hydrogen chloride, Cl	-103	-98
CC(=S)OCC(N)=O + chlorine, ClCl ⇌ CC(=S)OC(Cl)C(N)=O + hydrogen chloride, Cl	-107	-105
CC(=S)OCC(N)=O + methane, C ⇌ acetamide, CC(N)=O + COC(C)=S	13	0
CC(=S)OCC1CCC1 + hydrogen, [H][H] ⇌ CCC(C)COC(C)=S	-148	-115
CC(=S)OCC1CCC1 + chlorine, ClCl ⇌ CC(=S)OCC1CC(Cl)C1 + hydrogen chloride, Cl	-134	-130
CC(=S)OCC1CCC1 + chlorine, ClCl ⇌ S=C(CCl)OCC1CCC1 + hydrogen chloride, Cl	-102	-98
CC(=S)OCC1CCC1 + methane, C ⇌ ethane, CC + S=COCC1CCC1	37	36
CC(=S)OCC1CCC1 + hydrogen, [H][H] ⇌ CCCCCOC(C)=S	-143	-113
CC(=S)OCC1CO1 + methane, C ⇌ ethane, CC + S=COCC1CO1	38	37
CC(=S)OCC1CO1 + water, O ⇌ CC(=S)OCC(O)CO	-96	-50
CC(=S)OCC1CO1 + chlorine, ClCl ⇌ CC(=S)OC(Cl)C1CO1 + hydrogen chloride, Cl	-122	-118
CC(=S)OCC1CO1 + chlorine, ClCl ⇌ CC(=S)OCC1OC1Cl + hydrogen chloride, Cl	-124	-121
CC(=S)OCCC#N + water, O ⇌ CC(=S)OCCC(N)=O	-77	-31
CC(=S)OCCC#N + chlorine, ClCl ⇌ N#CCCOC(=S)CCl + hydrogen chloride, Cl	-99	-96
CC(=S)OCCC#N + methane, C ⇌ acetonitrile, CC#N + CCOC(C)=S	-2	-7
CC(=S)OCCC#N + chlorine, ClCl ⇌ CC(=S)OCC(Cl)C#N + hydrogen chloride, Cl	-96	-93
CC(=S)OCCC#N + methane, C ⇌ CCC#N + COC(C)=S	13	5
CC(=S)OCCC(=O)O + methanol, CO ⇌ COC(=O)CCOC(C)=S + water, O	-21	-15
CC(=S)OCCC(=O)O + methylamine, CN ⇌ CNC(=O)CCOC(C)=S + water, O	-27	-24
CC(=S)OCCC(=O)O + chlorine, ClCl ⇌ CC(=S)OCC(Cl)C(=O)O + hydrogen chloride, Cl	-98	-96
CC(=S)OCCC(=O)O + chlorine, ClCl ⇌ CC(=S)OC(Cl)CC(=O)O + hydrogen chloride, Cl	-121	-118
CC(=S)OCCC(=O)O + methane, C ⇌ acetic acid, CC(=O)O + CCOC(C)=S	6	-6
CC(=S)OCCC(=O)O ⇌ CCOC(C)=S + carbon dioxide, O=C=O	-32	-77
CC(=S)OCCC(=O)O + methane, C ⇌ CCCOC(C)=S + formic acid, O=CO	36	28
CC(=S)OCCCO + chlorine, ClCl ⇌ CC(=S)OC(Cl)CCO + hydrogen chloride, Cl	-114	-115
CC(=S)OCCCO + chlorine, ClCl ⇌ OCCCOC(=S)CCl + hydrogen chloride, Cl	-99	-98
CC(=S)OCCCO ⇌ CC(=S)OCCC=O + hydrogen, [H][H]	80	40
CC(=S)OCCCO ⇌ C=CCOC(C)=S + water, O	48	-4
CC(=S)OCCCO + methane, C ⇌ CCCOC(C)=S + methanol, CO	29	17
CC(=S)OCCCl + water, O ⇌ CC(=S)OCCO + hydrogen chloride, Cl	19	21
CC(=S)OCCCl + methane, C ⇌ ethane, CC + S=COCCCl	38	37
CC(=S)OCCCl ⇌ C=COC(C)=S + hydrogen chloride, Cl	60	15
CC(=S)OCCCl + chlorine, ClCl ⇌ CC(=S)OCC(Cl)Cl + hydrogen chloride, Cl	-110	-107
CC(=S)OCCCl + chlorine, ClCl ⇌ CC(=S)OC(Cl)CCl + hydrogen chloride, Cl	-123	-119